**Bond lengths and angles of N#CN1CCN(CN)CC1 (calculated, gas phase, atoms numbered as in the SMILES, hydrogens last)**

bond,length (Å)
N1#C2,1.162
C2-N3,1.340
N3-C4,1.468
C4-C5,1.512
C5-N6,1.457
N6-C7,1.451
C7-N8,1.449
N6-C9,1.454
C9-C10,1.514
C10-N3,1.466
C4-H11,1.088
C4-H12,1.095
C5-H13,1.087
C5-H14,1.102
C7-H15,1.095
C7-H16,1.101
N8-H17,1.011
N8-H18,1.010
C9-H19,1.090
C9-H20,1.102
C10-H21,1.095
C10-H22,1.088

angle,value (degrees)
N1-C2-N3,178.0
C2-N3-C4,115.5
C2-N3-C10,115.3
C4-N3-C10,113.2
N3-C4-C5,108.8
C4-C5-N6,110.0
C5-N6-C7,111.6
C5-N6-C9,109.8
C7-N6-C9,111.1
N6-C7-N8,109.4
N6-C9-C10,110.0
C9-C10-N3,108.9